Computed enthalpies of isomers of C5H9ClO2S (isolated molecules, 298.15 K, machine-learned potential, ±0.19 kcal/mol)

| isomer | relative enthalpy (kcal/mol) |
| --- | --- |
| C[S@@](=O)/C=C\[C@H](O)CCl | 0.8 |
| C[S@@](=O)/C=C\[C@@H](O)CCl | 1.0 |
| C[S@@](=O)/C=C/[C@@H](O)CCl | 0.0 |
| C[S@@](=O)/C=C/[C@H](O)CCl | 0.0 |